## Enthalpies of isomers (calculated, gas phase, 298.15 K)

### C11H21N2O2P (±1.1 kJ/mol)

isomer	relative enthalpy (kJ/mol)
CP(C)N1[C@@H](NO)C[C@@H]2CCCC[C@@]21C=O	0
CP(C)N1[C@@H](NO)C[C@H]2CCCC[C@]21C=O	4
CP(C)N1[C@@H](NO)C[C@@H]2CCCC[C@]21C=O	14
CP(C)N1[C@@H](NO)C[C@H]2CCCC[C@@]21C=O	19

### C6H8O3 (±1.7 kJ/mol)

isomer	relative enthalpy (kJ/mol)
O=C(O)[C@@H]1CCCC1=O	0
CC(=O)[C@@H]1CCC(=O)O1	35
C[C@@H]1C[C@@H](C=O)C(=O)O1	49
C[C@@H]1C[C@H](C=O)OC1=O	60
O=C(O)C[C@@H]1CCC1=O	73
C=CCC(=O)CC(=O)O	77
C=C[C@@H]1C[C@@H](O)OC1=O	77
C=C[C@@H]1C[C@H](O)C(=O)O1	105
CC(=O)C(=O)CCC=O	105
CC(=O)O[C@@H]1CCC1=O	114
COC(=O)[C@@H]1CCC1=O	124
O=CCCC(=O)[C@@H]1CO1	213

### C9H9NO2 (±2 kJ/mol)

isomer	relative enthalpy (kJ/mol)
CC(=O)Nc1ccc(C=O)cc1	0
COc1cccc2cc(O)[nH]c12	71
NCc1ccc(-c2ccco2)o1	159
C#CCc1ccc(NC(C)=O)o1	224

### C17H31ClN2S (±1.3 kJ/mol)

isomer	relative enthalpy (kJ/mol)
Cl[C@H]1CC[C@@H](CN[C@@H]2CCSC[C@H]3NCCC[C@H]3C2)CC1	0
Cl[C@H]1CC[C@@H](CN[C@@H]2CCSC[C@@H]3NCCC[C@@H]3C2)CC1	5
Cl[C@H]1CC[C@@H](CN[C@@H]2CCSC[C@H]3NCCC[C@@H]3C2)CC1	22
Cl[C@H]1CC[C@@H](CN[C@@H]2CCSC[C@@H]3NCCC[C@H]3C2)CC1	24

### C9H16S (±0.8 kJ/mol)

isomer	relative enthalpy (kJ/mol)
C=C[C@H]1CC[C@H](SC)CC1	0
C=C[C@H]1CC[C@@H](SC)CC1	3

### C11H7BrN2OS (±3 kJ/mol)

isomer	relative enthalpy (kJ/mol)
O=C(c1ccncc1)c1ncc(/C=C/Br)s1	0
C=Cc1ccc(C(=O)c2nsnc2Br)cc1	6

### C6H7F3N4O3S (±3 kJ/mol)

isomer	relative enthalpy (kJ/mol)
NC[C@@](S)(Oc1nc(C=O)n[nH]1)OC(F)(F)F	0
O=S(=O)(Nc1cnn[nH]1)[C@@H]1C[C@H]1OC(F)(F)F	123
CS(=O)(=O)c1c(NN)cnnc1OC(F)(F)F	134

### C12H18F3N5OS (±1.3 kJ/mol)

isomer	relative enthalpy (kJ/mol)
CO[C@@]1(C)C[C@@H](/N=C(\c2nnn[nH]2)C(F)(F)F)C[C@@H](SC)C1	0
CO[C@@]1(C)C[C@H](/N=C(/c2nnn[nH]2)C(F)(F)F)C[C@H](SC)C1	0
CO[C@@]1(C)C[C@@H](/N=C(/c2nnn[nH]2)C(F)(F)F)C[C@H](SC)C1	6
CO[C@@]1(C)C[C@@H](/N=C(/c2nnn[nH]2)C(F)(F)F)C[C@@H](SC)C1	9